**Proton affinities of C=Cc1coc([N+](=O)[O-])n1, calculated (gas phase, 298.15 K, machine-learned potential, ±0.02 eV)**

| ion formed | atom | proton affinity (eV) |
| --- | --- | --- |
| C=Cc1coc([N+](=O)[O-])[nH+]1 | N | 8.554 |